**Calculated conformers (gas phase, atoms numbered as in the SMILES, hydrogens last, from a machine-learned potential, ±0.004 eV)**

CO[C@]1(OCn2nccn2)C[C@H](N(C)C)[C@](F)(SC)C1:

| conformer | shape | energy above the lowest (eV) |
| --- | --- | --- |
| 1 | C1-O2-C3-O4 -61°; O2-C3-O4-C5 -59°; C3-O4-C5-N6 -102°; O4-C5-N6-N7 -72°; C11-C12-N13-C14 47° | 0.000 |
| 2 | C1-O2-C3-O4 63°; O2-C3-O4-C5 55°; C3-O4-C5-N6 164°; O4-C5-N6-N7 -86°; C11-C12-N13-C14 178° | 0.061 |
| 3 | C1-O2-C3-O4 169°; O2-C3-O4-C5 -53°; C3-O4-C5-N6 -83°; O4-C5-N6-N7 -63°; C11-C12-N13-C14 172° | 0.132 |
| 4 | C1-O2-C3-O4 -62°; O2-C3-O4-C5 -59°; C3-O4-C5-N6 -103°; O4-C5-N6-N7 -74°; C11-C12-N13-C14 48° | 0.139 |
| 5 | C1-O2-C3-O4 57°; O2-C3-O4-C5 63°; C3-O4-C5-N6 -149°; O4-C5-N6-N7 -95°; C11-C12-N13-C14 71° | 0.176 |

CO[C@]1(OCn2nccn2)C[C@H](N(C)C)[C@@](F)(SC)C1:

| conformer | shape | energy above the lowest (eV) |
| --- | --- | --- |
| 1 | C1-O2-C3-O4 65°; O2-C3-O4-C5 48°; C3-O4-C5-N6 75°; O4-C5-N6-N7 -108°; C11-C12-N13-C14 -48° | 0.000 |
| 2 | C1-O2-C3-O4 66°; O2-C3-O4-C5 55°; C3-O4-C5-N6 -93°; O4-C5-N6-N7 -67°; C11-C12-N13-C14 -44° | 0.018 |
| 3 | C1-O2-C3-O4 -67°; O2-C3-O4-C5 -50°; C3-O4-C5-N6 -75°; O4-C5-N6-N7 -65°; C11-C12-N13-C14 169° | 0.048 |
| 4 | C1-O2-C3-O4 172°; O2-C3-O4-C5 -46°; C3-O4-C5-N6 -75°; O4-C5-N6-N7 -65°; C11-C12-N13-C14 82° | 0.088 |
| 5 | C1-O2-C3-O4 64°; O2-C3-O4-C5 179°; C3-O4-C5-N6 84°; O4-C5-N6-N7 61°; C11-C12-N13-C14 -44° | 0.149 |

CO[C@]1(OCn2nccn2)C[C@@H](N(C)C)[C@](F)(SC)C1:

| conformer | shape | energy above the lowest (eV) |
| --- | --- | --- |
| 1 | C1-O2-C3-O4 -59°; O2-C3-O4-C5 -54°; C3-O4-C5-N6 -79°; O4-C5-N6-N7 -65°; C11-C12-N13-C14 46° | 0.000 |
| 2 | C1-O2-C3-O4 -64°; O2-C3-O4-C5 -75°; C3-O4-C5-N6 64°; O4-C5-N6-N7 68°; C11-C12-N13-C14 -175° | 0.005 |
| 3 | C1-O2-C3-O4 65°; O2-C3-O4-C5 49°; C3-O4-C5-N6 76°; O4-C5-N6-N7 -109°; C11-C12-N13-C14 -161° | 0.011 |
| 4 | C1-O2-C3-O4 -55°; O2-C3-O4-C5 -62°; C3-O4-C5-N6 155°; O4-C5-N6-N7 93°; C11-C12-N13-C14 45° | 0.011 |
| 5 | C1-O2-C3-O4 65°; O2-C3-O4-C5 52°; C3-O4-C5-N6 76°; O4-C5-N6-N7 -111°; C11-C12-N13-C14 -163° | 0.111 |

NS(=O)(=O)CNC(=O)c1ncc(C(F)(F)F)cc1F:

| conformer | shape | energy above the lowest (eV) |
| --- | --- | --- |
| 1 | H20-N1-S2-O3 -57°; N1-S2-C5-N6 58°; S2-C5-N6-C7 -93°; C5-N6-C7-O8 0°; N6-C7-C9-N10 -3° | 0.000 |
| 2 | H20-N1-S2-O3 -56°; N1-S2-C5-N6 60°; S2-C5-N6-C7 -93°; C5-N6-C7-O8 0°; N6-C7-C9-N10 -2° | 0.000 |
| 3 | H20-N1-S2-O3 168°; N1-S2-C5-N6 -88°; S2-C5-N6-C7 71°; C5-N6-C7-O8 5°; N6-C7-C9-N10 8°; hydrogen bond N1-H···O8 2.12 Å | 0.006 |
| 4 | H20-N1-S2-O3 1°; N1-S2-C5-N6 -59°; S2-C5-N6-C7 -101°; C5-N6-C7-O8 -10°; N6-C7-C9-N10 -4° | 0.071 |
| 5 | H20-N1-S2-O3 127°; N1-S2-C5-N6 -179°; S2-C5-N6-C7 105°; C5-N6-C7-O8 8°; N6-C7-C9-N10 2° | 0.080 |

C=C[C@H](OC(=O)COC)C(C)=O:

| conformer | shape | energy above the lowest (eV) |
| --- | --- | --- |
| 1 | C1-C2-C3-O4 -129°; C2-C3-O4-C5 177°; C3-O4-C5-O6 -4°; O4-C5-C7-O8 179°; C5-C7-O8-C9 75° | 0.000 |
| 2 | C1-C2-C3-O4 -132°; C2-C3-O4-C5 175°; C3-O4-C5-O6 -5°; O4-C5-C7-O8 -22°; C5-C7-O8-C9 -71° | 0.010 |
| 3 | C1-C2-C3-O4 -130°; C2-C3-O4-C5 177°; C3-O4-C5-O6 -6°; O4-C5-C7-O8 175°; C5-C7-O8-C9 -73° | 0.019 |
| 4 | C1-C2-C3-O4 7°; C2-C3-O4-C5 172°; C3-O4-C5-O6 -6°; O4-C5-C7-O8 -19°; C5-C7-O8-C9 -72° | 0.029 |
| 5 | C1-C2-C3-O4 8°; C2-C3-O4-C5 171°; C3-O4-C5-O6 -7°; O4-C5-C7-O8 177°; C5-C7-O8-C9 76° | 0.040 |

CSCOC(=O)n1cnnc1NN:

| conformer | shape | energy above the lowest (eV) |
| --- | --- | --- |
| 1 | C1-S2-C3-O4 81°; S2-C3-O4-C5 -97°; C3-O4-C5-O6 -1°; O4-C5-N7-C8 5°; N10-C11-N12-N13 15°; hydrogen bond N12-H···O6 2.15 Å | 0.000 |
| 2 | C1-S2-C3-O4 -72°; S2-C3-O4-C5 -178°; C3-O4-C5-O6 -1°; O4-C5-N7-C8 -7°; N10-C11-N12-N13 -15°; hydrogen bond N12-H···O6 2.16 Å | 0.026 |
| 3 | C1-S2-C3-O4 -69°; S2-C3-O4-C5 175°; C3-O4-C5-O6 5°; O4-C5-N7-C8 -175°; N10-C11-N12-N13 13° | 0.060 |
| 4 | C1-S2-C3-O4 -73°; S2-C3-O4-C5 -84°; C3-O4-C5-O6 -5°; O4-C5-N7-C8 -176°; N10-C11-N12-N13 15° | 0.062 |